Conformers (calculated, gas phase, atoms numbered as in the SMILES, hydrogens last, ±0.4 kJ/mol)

CC(C)CC(=O)/C=C\CN(C)C

{"conformer": "1", "shape": "C1-C2-C4-C5 70°; C2-C4-C5-O6 8°; C4-C5-C7-C8 169°; C7-C8-C9-N10 -164°; C8-C9-N10-C11 70°", "delta_e_kj_per_mol": 0.00}
{"conformer": "2", "shape": "C1-C2-C4-C5 -70°; C2-C4-C5-O6 -9°; C4-C5-C7-C8 167°; C7-C8-C9-N10 -163°; C8-C9-N10-C11 -168°", "delta_e_kj_per_mol": 0.17}
{"conformer": "3", "shape": "C1-C2-C4-C5 -70°; C2-C4-C5-O6 -10°; C4-C5-C7-C8 163°; C7-C8-C9-N10 -156°; C8-C9-N10-C11 -168°", "delta_e_kj_per_mol": 0.41}
{"conformer": "4", "shape": "C1-C2-C4-C5 179°; C2-C4-C5-O6 116°; C4-C5-C7-C8 152°; C7-C8-C9-N10 -145°; C8-C9-N10-C11 70°", "delta_e_kj_per_mol": 1.00}

CC(C)CC(=O)/C=C/CO

{"conformer": "1", "shape": "C1-C2-C4-C5 -168°; C2-C4-C5-O6 10°; C4-C5-C7-C8 178°; C7-C8-C9-O10 -5°; C8-C9-O10-H24 -66°", "delta_e_kj_per_mol": 0.00}
{"conformer": "2", "shape": "C1-C2-C4-C5 -71°; C2-C4-C5-O6 -9°; C4-C5-C7-C8 0°; C7-C8-C9-O10 124°; C8-C9-O10-H24 -61°", "delta_e_kj_per_mol": 1.20}
{"conformer": "3", "shape": "C1-C2-C4-C5 -62°; C2-C4-C5-O6 110°; C4-C5-C7-C8 172°; C7-C8-C9-O10 -4°; C8-C9-O10-H24 -67°", "delta_e_kj_per_mol": 1.70}
{"conformer": "4", "shape": "C1-C2-C4-C5 -168°; C2-C4-C5-O6 9°; C4-C5-C7-C8 -1°; C7-C8-C9-O10 -1°; C8-C9-O10-H24 179°", "delta_e_kj_per_mol": 2.90}
{"conformer": "5", "shape": "C1-C2-C4-C5 -176°; C2-C4-C5-O6 -101°; C4-C5-C7-C8 6°; C7-C8-C9-O10 124°; C8-C9-O10-H24 -62°", "delta_e_kj_per_mol": 3.03}

CC(C)CC(=O)/C=C\CS

{"conformer": "1", "shape": "C1-C2-C4-C5 -70°; C2-C4-C5-O6 -11°; C4-C5-C7-C8 -163°; C7-C8-C9-S10 -94°; C8-C9-S10-H24 71°", "delta_e_kj_per_mol": 0.00}
{"conformer": "2", "shape": "C1-C2-C4-C5 167°; C2-C4-C5-O6 -9°; C4-C5-C7-C8 162°; C7-C8-C9-S10 94°; C8-C9-S10-H24 -71°", "delta_e_kj_per_mol": 0.31}
{"conformer": "3", "shape": "C1-C2-C4-C5 -60°; C2-C4-C5-O6 114°; C4-C5-C7-C8 156°; C7-C8-C9-S10 95°; C8-C9-S10-H24 -70°", "delta_e_kj_per_mol": 0.89}
{"conformer": "4", "shape": "C1-C2-C4-C5 60°; C2-C4-C5-O6 -106°; C4-C5-C7-C8 167°; C7-C8-C9-S10 91°; C8-C9-S10-H24 -72°", "delta_e_kj_per_mol": 2.26}
{"conformer": "5", "shape": "C1-C2-C4-C5 -64°; C2-C4-C5-O6 3°; C4-C5-C7-C8 164°; C7-C8-C9-S10 93°; C8-C9-S10-H24 -71°", "delta_e_kj_per_mol": 6.30}

CC(C)CC(=O)/C=C/C[N+](=O)[O-]

{"conformer": "1", "shape": "C1-C2-C4-C5 -70°; C2-C4-C5-O6 -10°; C4-C5-C7-C8 1°; C7-C8-C9-N10 126°; C8-C9-N10-O11 -129°", "delta_e_kj_per_mol": 0.00}
{"conformer": "2", "shape": "C1-C2-C4-C5 -70°; C2-C4-C5-O6 -8°; C4-C5-C7-C8 179°; C7-C8-C9-N10 -1°; C8-C9-N10-O11 -88°", "delta_e_kj_per_mol": 0.67}
{"conformer": "3", "shape": "C1-C2-C4-C5 -59°; C2-C4-C5-O6 105°; C4-C5-C7-C8 -9°; C7-C8-C9-N10 -124°; C8-C9-N10-O11 -50°", "delta_e_kj_per_mol": 1.33}
{"conformer": "4", "shape": "C1-C2-C4-C5 -175°; C2-C4-C5-O6 -110°; C4-C5-C7-C8 -175°; C7-C8-C9-N10 -1°; C8-C9-N10-O11 91°", "delta_e_kj_per_mol": 1.97}

CC(C)C/C=C/C(=O)CC(=O)O

{"conformer": "1", "shape": "C1-C2-C4-C5 64°; C2-C4-C5-C6 -120°; C5-C6-C7-O8 0°; C6-C7-C9-C10 -179°; C7-C9-C10-O11 180°; hydrogen bond O12-H···O8 1.71 Å", "delta_e_kj_per_mol": 0.00}
{"conformer": "2", "shape": "C1-C2-C4-C5 -175°; C2-C4-C5-C6 113°; C5-C6-C7-O8 179°; C6-C7-C9-C10 -180°; C7-C9-C10-O11 179°; hydrogen bond O12-H···O8 1.70 Å", "delta_e_kj_per_mol": 1.16}
{"conformer": "3", "shape": "C1-C2-C4-C5 59°; C2-C4-C5-C6 109°; C5-C6-C7-O8 -179°; C6-C7-C9-C10 160°; C7-C9-C10-O11 -160°; hydrogen bond O12-H···O8 1.72 Å", "delta_e_kj_per_mol": 1.50}
{"conformer": "4", "shape": "C1-C2-C4-C5 61°; C2-C4-C5-C6 115°; C5-C6-C7-O8 179°; C6-C7-C9-C10 -179°; C7-C9-C10-O11 179°; hydrogen bond O12-H···O8 1.70 Å", "delta_e_kj_per_mol": 2.21}
{"conformer": "5", "shape": "C1-C2-C4-C5 -61°; C2-C4-C5-C6 121°; C5-C6-C7-O8 -179°; C6-C7-C9-C10 75°; C7-C9-C10-O11 -3°", "delta_e_kj_per_mol": 3.38}

CC(C)C/C=C\C(=O)CC(=O)O

{"conformer": "1", "shape": "C1-C2-C4-C5 -61°; C2-C4-C5-C6 -87°; C5-C6-C7-O8 11°; C6-C7-C9-C10 -160°; C7-C9-C10-O11 160°; hydrogen bond O12-H···O8 1.73 Å", "delta_e_kj_per_mol": 0.00}
{"conformer": "2", "shape": "C1-C2-C4-C5 -67°; C2-C4-C5-C6 108°; C5-C6-C7-O8 -8°; C6-C7-C9-C10 -178°; C7-C9-C10-O11 178°; hydrogen bond O12-H···O8 1.71 Å", "delta_e_kj_per_mol": 0.13}
{"conformer": "3", "shape": "C1-C2-C4-C5 65°; C2-C4-C5-C6 -112°; C5-C6-C7-O8 14°; C6-C7-C9-C10 166°; C7-C9-C10-O11 -166°; hydrogen bond O12-H···O8 1.72 Å", "delta_e_kj_per_mol": 0.20}
{"conformer": "4", "shape": "C1-C2-C4-C5 -175°; C2-C4-C5-C6 87°; C5-C6-C7-O8 -13°; C6-C7-C9-C10 67°; C7-C9-C10-O11 -4°", "delta_e_kj_per_mol": 4.82}
{"conformer": "5", "shape": "C1-C2-C4-C5 -67°; C2-C4-C5-C6 104°; C5-C6-C7-O8 4°; C6-C7-C9-C10 69°; C7-C9-C10-O11 -2°", "delta_e_kj_per_mol": 4.87}